# Bond dissociation enthalpies, computed (isolated molecules, 298.15 K, ±0.5 kcal/mol)

## C#Cc1c[nH]c(N)n1

bond: radicals formed, bond dissociation enthalpy (kcal/mol)
- C-C: [C]#C + Nc1n[c]c[nH]1, 144.8
- C-N: C#Cc1c[nH][c]n1 + [NH2] (amino radical), 110.5
- C-H: [C]#Cc1c[nH]c(N)n1 + [H] (hydrogen atom), 126.0
- C-H: C#Cc1[c][nH]c(N)n1 + [H] (hydrogen atom), 120.7
- N-H: C#CC1=C[N]C(N)=N1 + [H] (hydrogen atom), 78.7
- N-H: C#Cc1c[nH]c([NH])n1 + [H] (hydrogen atom), 84.8

## CCCOC=O

- C-C: [CH3] (methyl radical) + [CH2]COC=O, 90.8
- C-C: [CH2]C (ethyl radical) + [CH2]OC=O, 89.5
- C-O: [CH2]CC + [O]C=O, 92.3
- C-O: CCC[O] + [CH]=O (formyl radical), 100.0
- C-H: [CH2]CCOC=O + [H] (hydrogen atom), 101.9
- C-H: C[CH]COC=O + [H] (hydrogen atom), 99.4
- C-H: CC[CH]OC=O + [H] (hydrogen atom), 98.3
- C-H: CCCO[C]=O + [H] (hydrogen atom), 98.8

## C=CC1CCCC1F

- C-C: [CH]=C (vinyl radical) + FC1[CH]CCC1, 97.7
- C-F: C=CC1[CH]CCC1 + [F] (fluorine atom), 112.5
- C-H: [CH]=CC1CCCC1F + [H] (hydrogen atom), 111.1
- C-H: C=[C]C1CCCC1F + [H] (hydrogen atom), 107.8
- C-H: C=C[C]1CCCC1F + [H] (hydrogen atom), 82.4
- C-H: C=CC1[CH]CCC1F + [H] (hydrogen atom), 97.3
- C-H: C=CC1C[CH]CC1F + [H] (hydrogen atom), 96.8
- C-H: C=CC1CC[CH]C1F + [H] (hydrogen atom), 97.5
- C-H: C=CC1CCC[C]1F + [H] (hydrogen atom), 99.3

## C=CC(C=C)N=C=O

- C-C: [CH]=C (vinyl radical) + C=C[CH]N=C=O, 80.6
- C-N: C=C[CH]C=C + [N]=C=O, 66.6
- C-H: [CH]=CC(C=C)N=C=O + [H] (hydrogen atom), 111.5
- C-H: C=[C]C(C=C)N=C=O + [H] (hydrogen atom), 109.6
- C-H: C=C[C](C=C)N=C=O + [H] (hydrogen atom), 69.4

## Cc1nn[nH]c1CN

- C-C: [CH3] (methyl radical) + NCc1[c]nn[nH]1, 111.5
- C-C: Cc1[c][nH]nn1 + [CH2]N, 105.9
- C-N: [CH2]c1[nH]nnc1C + [NH2] (amino radical), 73.9
- C-H: [CH2]c1nn[nH]c1CN + [H] (hydrogen atom), 91.8
- N-H: CC1=C(CN)[N]N=N1 + [H] (hydrogen atom), 102.3
- C-H: Cc1nn[nH]c1[CH]N + [H] (hydrogen atom), 83.3
- N-H: Cc1nn[nH]c1C[NH] + [H] (hydrogen atom), 100.5

## C1Cc2nn[nH]c2C1

- C-H: [CH]1Cc2nn[nH]c2C1 + [H] (hydrogen atom), 97.1
- C-H: [CH]1CCc2[nH]nnc21 + [H] (hydrogen atom), 90.6
- N-H: C1CC2=C(C1)N=N[N]2 + [H] (hydrogen atom), 100.3
- C-H: [CH]1CCc2nn[nH]c21 + [H] (hydrogen atom), 86.8